Relaxed molecules, calculated positions (pm). Atoms in the order of the SMILES, hydrogens last

**CO/C=C\C=C\SC**

18
CO/C=C\C=C\SC
C 140.5 363.0 45.8
O 110.5 224.6 45.1
C 86.7 173.9 -78.5
C 42.6 48.5 -96.6
C 13.0 -43.3 11.0
C -30.7 -168.7 -10.2
S -53.2 -284.7 118.3
C -196.5 -373.2 54.1
H 162.9 389.6 148.5
H 55.3 421.5 10.9
H 227.3 384.2 -16.9
H 106.7 240.2 -161.8
H 28.7 15.7 -198.7
H 27.4 -8.3 112.4
H -46.8 -205.4 -111.0
H -215.0 -456.5 121.5
H -284.0 -308.9 51.3
H -175.6 -412.3 -45.2

**CN(C)/C(O)=C/C(=O)C[SiH3]**

23
CN(C)/C(O)=C/C(=O)C[SiH3]
C -193.2 39.1 -182.3
N -199.2 67.5 -40.5
C -324.7 115.9 13.7
C -88.3 58.8 34.3
O -101.8 87.0 161.8
C 36.6 21.9 -16.6
C 146.2 14.7 72.3
O 136.1 40.2 195.4
C 279.9 -28.8 20.1
Si 311.0 -210.5 57.4
H -131.9 112.2 -235.4
H -152.8 -60.4 -200.4
H -294.2 43.1 -222.1
H -313.1 135.1 119.7
H -354.3 208.2 -36.3
H -403.0 41.5 -1.0
H -7.0 73.6 200.9
H 50.5 1.0 -121.1
H 357.4 29.7 69.8
H 287.2 -13.4 -87.6
H 303.0 -235.7 202.2
H 210.6 -293.1 -12.4
H 445.2 -247.6 8.4